# Calculated conformers of CN([C@@H]1CC[C@@H](N)S1)[C@H]1CCc2nnncc21 (gas phase, atoms numbered as in the SMILES, hydrogens last, machine-learned potential, ±0.4 kJ/mol)

conformer: shape | ΔE (kJ/mol)
- 1: C1-N2-C3-C4 -157°; C5-C6-N7-H27 -175°; C1-N2-C9-C10 -43° | 0.00
- 2: C1-N2-C3-C4 -156°; C5-C6-N7-H27 67°; C1-N2-C9-C10 -41° | 2.21
- 3: C1-N2-C3-C4 -173°; C5-C6-N7-H27 163°; C1-N2-C9-C10 -52° | 3.65
- 4: C1-N2-C3-C4 64°; C5-C6-N7-H27 -77°; C1-N2-C9-C10 75° | 5.49
- 5: C1-N2-C3-C4 57°; C5-C6-N7-H27 -174°; C1-N2-C9-C10 166° | 6.77